Computed isomers (gas phase, 298.15 K):

C12H8ClF3O (±1.1 kJ/mol)

isomer: enthalpy above the lowest of these (kJ/mol)
- C=C/C=C(\C(=O)C(F)(F)F)c1ccc(Cl)cc1: 11
- C=C/C=C(/C(=O)C(F)(F)F)c1ccc(Cl)cc1: 0

C7H8O4 (±0.9 kJ/mol)

- O=CCC(=O)/C=C/CC(=O)O: 0
- O=CCC(=O)/C=C\CC(=O)O: 4

C7H11NO4 (±2 kJ/mol)

- CN(C)[C@@H]1C[C@H](C(=O)O)OC1=O: 59
- CC(=O)N[C@@H]1C[C@H](CO)C(=O)O1: 0
- COC(=O)[C@@H]1C[C@@H](CN)OC1=O: 37
- CN(C)[C@@H]1C[C@@H](C(=O)O)C(=O)O1: 23